Calculated electron affinities of radicals (isolated molecules, 298.15 K, from a machine-learned potential, ±2 kJ/mol)

radical,anion,electron affinity (kJ/mol)
CC(C)C=C[CH]C(=O)O,CC(C)C=C[CH-]C(=O)O,173
CC(C)C=CCC([O])=O,CC(C)C=CCC(=O)[O-],333
CC(C)C=CCC[NH],CC(C)C=CCC[NH-],81